Bonds broken and formed, computed (gas phase, 298.15 K, bond dissociation enthalpies in kcal/mol, machine-learned potential, ±0.5 kcal/mol)

CCCC(C)CC(C)(C)C + bromine (BrBr) -> CCCC(C)CBr + CC(C)(C)Br: ΔH -13.3 kcal/mol
  broken: C-C in CCCC(C)CC(C)(C)C 84.0, Br-Br in bromine (BrBr) 46.0
  formed: C-Br in CCCC(C)CBr 72.2, C-Br in CC(C)(C)Br 71.1